## Computed reaction thermochemistry (isolated molecules, 298.15 K, machine-learned potential, ±0.5 kcal/mol)

reaction: type | ΔH (kcal/mol) | Gibbs energy of reaction (kcal/mol)
- C#CCCN=CCC(=O)NC + water, O → C#CCCN=CCC(=O)O + methylamine, CN: reverse of the condensation of the acid with methylamine | 8.0 | 7.4
- C=CCCN=CCC(=O)O → C#CCCN=CCC(=O)O + hydrogen, [H][H]: reverse of the hydrogenation of the C#C bond to C=C | 39.6 | 30.9
- C=CCN=C → C#CCN=C + hydrogen, [H][H]: reverse of the hydrogenation of the C#C bond to C=C | 42.5 | 33.6
- propyne, C#CC + C=NC → C#CCN=C + methane, C: reverse of the exchange of groups with methane | 0.1 | 1.0